Isomers of C11H26N2OSi (computed, gas phase, 298.15 K, ±0.011 eV)

{"isomer": "CN(C)CN[C@@H]1COC[C@@H]([Si](C)(C)C)C1", "enthalpy_above_the_lowest_of_these_ev": 0.022}
{"isomer": "CN(C)CN[C@@H]1COC[C@H]([Si](C)(C)C)C1", "enthalpy_above_the_lowest_of_these_ev": 0.000}